Bond dissociation enthalpies, computed (gas phase, 298.15 K, ±2 kJ/mol):

COc1ccc2ccc(C(N)=O)nc2c1

bond,radicals formed,bond dissociation enthalpy (kJ/mol)
C-H,COc1ccc2c[c]c(C(N)=O)nc2c1 + [H],485
N-H,COc1ccc2ccc(C([NH])=O)nc2c1 + [H],485
C-H,COc1[c]c2nc(C(N)=O)ccc2cc1 + [H],482
C-H,COc1[c]cc2ccc(C(N)=O)nc2c1 + [H],479
C-H,COc1c[c]c2ccc(C(N)=O)nc2c1 + [H],474
C-H,COc1ccc2[c]cc(C(N)=O)nc2c1 + [H],471
C-N,COc1ccc2ccc([C]=O)nc2c1 + [NH2],438
C-O,C[O] + NC(=O)c1ccc2cc[c]cc2n1,433
C-C,COc1ccc2cc[c]nc2c1 + N[C]=O,414
C-H,[CH2]Oc1ccc2ccc(C(N)=O)nc2c1 + [H],412
C-O,[CH3] + NC(=O)c1ccc2ccc([O])cc2n1,278

COc1ccc2ccc(C)cc2n1

bond,radicals formed,bond dissociation enthalpy (kJ/mol)
C-H,COc1ccc2ccc(C)[c]c2n1 + [H],480
C-H,COc1[c]cc2ccc(C)cc2n1 + [H],479
C-H,COc1ccc2c[c]c(C)cc2n1 + [H],473
C-H,COc1c[c]c2ccc(C)cc2n1 + [H],472
C-H,COc1ccc2[c]cc(C)cc2n1 + [H],471
C-O,C[O] + Cc1ccc2cc[c]nc2c1,439
C-C,COc1ccc2cc[c]cc2n1 + [CH3],433
C-H,[CH2]Oc1ccc2ccc(C)cc2n1 + [H],412
C-H,[CH2]c1ccc2ccc(OC)nc2c1 + [H],373
C-O,[CH3] + Cc1ccc2ccc([O])nc2c1,310

COc1ccc2ccc(C3CC3)cc2n1

bond,radicals formed,bond dissociation enthalpy (kJ/mol)
C-H,COc1[c]cc2ccc(C3CC3)cc2n1 + [H],480
C-H,COc1ccc2ccc(C3CC3)[c]c2n1 + [H],479
C-C,COc1ccc2cc[c]cc2n1 + [CH]1CC1,473
C-H,COc1c[c]c2ccc(C3CC3)cc2n1 + [H],472
C-H,COc1ccc2[c]cc(C3CC3)cc2n1 + [H],471
C-H,COc1ccc2c[c]c(C3CC3)cc2n1 + [H],471
C-H,COc1ccc2ccc(C3[CH]C3)cc2n1 + [H],453
C-O,C[O] + [c]1ccc2ccc(C3CC3)cc2n1,439
C-H,[CH2]Oc1ccc2ccc(C3CC3)cc2n1 + [H],412
C-H,COc1ccc2ccc([C]3CC3)cc2n1 + [H],406
C-O,[CH3] + [O]c1ccc2ccc(C3CC3)cc2n1,310

COc1ccc2ccc(CN)nc2c1

bond,radicals formed,bond dissociation enthalpy (kJ/mol)
C-H,COc1[c]c2nc(CN)ccc2cc1 + [H],482
C-H,COc1[c]cc2ccc(CN)nc2c1 + [H],479
C-H,COc1ccc2c[c]c(CN)nc2c1 + [H],473
C-H,COc1c[c]c2ccc(CN)nc2c1 + [H],472
C-H,COc1ccc2[c]cc(CN)nc2c1 + [H],469
C-O,C[O] + NCc1ccc2cc[c]cc2n1,432
N-H,COc1ccc2ccc(C[NH])nc2c1 + [H],417
C-H,[CH2]Oc1ccc2ccc(CN)nc2c1 + [H],411
C-C,COc1ccc2cc[c]nc2c1 + [CH2]N,383
C-H,COc1ccc2ccc([CH]N)nc2c1 + [H],316
C-N,[CH2]c1ccc2ccc(OC)cc2n1 + [NH2],313
C-O,[CH3] + NCc1ccc2ccc([O])cc2n1,275

COc1ccc2ccc(Cl)nc2c1

bond,radicals formed,bond dissociation enthalpy (kJ/mol)
C-H,COc1[c]c2nc(Cl)ccc2cc1 + [H],483
C-H,COc1ccc2c[c]c(Cl)nc2c1 + [H],481
C-H,COc1[c]cc2ccc(Cl)nc2c1 + [H],480
C-H,COc1c[c]c2ccc(Cl)nc2c1 + [H],473
C-H,COc1ccc2[c]cc(Cl)nc2c1 + [H],472
C-O,C[O] + Clc1ccc2cc[c]cc2n1,434
C-H,[CH2]Oc1ccc2ccc(Cl)nc2c1 + [H],412
C-Cl,COc1ccc2cc[c]nc2c1 + [Cl],387
C-O,[CH3] + [O]c1ccc2ccc(Cl)nc2c1,280

COc1ccc2ccc(F)nc2c1

bond,radicals formed,bond dissociation enthalpy (kJ/mol)
C-F,COc1ccc2cc[c]nc2c1 + [F],528
C-H,COc1[c]c2nc(F)ccc2cc1 + [H],483
C-H,COc1ccc2c[c]c(F)nc2c1 + [H],482
C-H,COc1[c]cc2ccc(F)nc2c1 + [H],480
C-H,COc1ccc2[c]cc(F)nc2c1 + [H],474
C-H,COc1c[c]c2ccc(F)nc2c1 + [H],473
C-O,C[O] + Fc1ccc2cc[c]cc2n1,433
C-H,[CH2]Oc1ccc2ccc(F)nc2c1 + [H],412
C-O,[CH3] + [O]c1ccc2ccc(F)nc2c1,280

COc1ccc2ccc(N)cc2n1

bond,radicals formed,bond dissociation enthalpy (kJ/mol)
C-H,COc1ccc2ccc(N)[c]c2n1 + [H],483
C-H,COc1[c]cc2ccc(N)cc2n1 + [H],480
C-H,COc1ccc2c[c]c(N)cc2n1 + [H],475
C-H,COc1ccc2[c]cc(N)cc2n1 + [H],472
C-H,COc1c[c]c2ccc(N)cc2n1 + [H],471
C-N,COc1ccc2cc[c]cc2n1 + [NH2],439
C-O,C[O] + Nc1ccc2cc[c]nc2c1,438
C-H,[CH2]Oc1ccc2ccc(N)cc2n1 + [H],411
N-H,COc1ccc2ccc([NH])cc2n1 + [H],380
C-O,[CH3] + Nc1ccc2ccc([O])nc2c1,310

COc1ccc2ccc(N)nc2c1

bond,radicals formed,bond dissociation enthalpy (kJ/mol)
C-H,COc1[c]c2nc(N)ccc2cc1 + [H],481
C-H,COc1[c]cc2ccc(N)nc2c1 + [H],479
C-H,COc1ccc2c[c]c(N)nc2c1 + [H],473
C-H,COc1c[c]c2ccc(N)nc2c1 + [H],472
C-H,COc1ccc2[c]cc(N)nc2c1 + [H],471
C-N,COc1ccc2cc[c]nc2c1 + [NH2],439
C-O,C[O] + Nc1ccc2cc[c]cc2n1,431
C-H,[CH2]Oc1ccc2ccc(N)nc2c1 + [H],410
N-H,COc1ccc2ccc([NH])nc2c1 + [H],399
C-O,[CH3] + Nc1ccc2ccc([O])cc2n1,274